Relaxed molecules, calculated positions (pm). Atoms in the order of the SMILES, hydrogens last

**C=C(C)C1=C[C@H]1c1ccc(C(F)(F)F)cc1**

Positions:
C1 -252.5 -198.5 -25.6
C2 -141.1 -257.9 -70.7
C3 -139.3 -357.7 -182.7
C4 -14.3 -225.5 -10.1
C5 114.9 -235.8 -2.6
C6 51.3 -139.0 94.1
C7 63.0 8.2 74.6
C8 70.7 64.7 -52.7
C9 81.2 202.2 -68.9
C10 83.7 285.0 42.7
C11 98.1 433.2 27.9
F12 222.3 474.6 57.8
F13 72.3 474.7 -96.6
F14 15.3 499.7 109.7
C15 76.0 230.3 170.3
C16 65.8 92.7 185.6
H17 -247.8 -126.8 55.1
H18 -349.0 -220.6 -69.0
H19 -76.8 -321.9 -264.5
H20 -239.6 -375.5 -220.7
H21 -97.4 -452.5 -148.8
H22 208.4 -275.6 -37.3
H23 42.6 -168.6 198.5
H24 68.1 0.6 -139.7
H25 86.7 245.0 -168.0
H26 77.7 294.9 256.9
H27 59.6 50.2 284.9

**NC/C=C\C=C/c1ccncc1**

Positions:
N1 -298.0 200.1 -286.8
C2 -281.1 141.9 -153.5
C3 -182.4 30.0 -160.8
C4 -73.6 13.0 -83.7
C5 -27.3 104.7 19.1
C6 70.9 81.3 108.3
C7 144.1 -44.3 128.0
C8 83.7 -170.1 121.8
C9 160.8 -283.7 142.9
N10 291.7 -281.5 169.5
C11 348.8 -160.9 177.0
C12 280.4 -41.6 158.5
H13 -369.9 271.1 -285.5
H14 -212.3 245.1 -316.0
H15 -377.8 100.7 -123.6
H16 -252.7 214.3 -76.7
H17 -203.0 -43.3 -237.8
H18 -12.8 -74.9 -101.2
H19 -71.7 203.4 20.6
H20 102.0 163.5 171.8
H21 -22.3 -179.5 103.5
H22 115.0 -381.7 138.8
H23 454.7 -159.9 199.2
H24 332.9 52.5 166.6

**N=C(CCC(=O)O)OCCl**

Positions:
N1 -37.3 -134.3 -119.7
C2 -76.3 -30.0 -59.3
C3 -23.6 110.3 -68.8
C4 81.8 136.9 38.2
C5 211.1 66.0 8.7
O6 241.4 16.6 -96.9
O7 293.2 65.9 115.3
O8 -176.4 -36.6 32.2
C9 -226.1 -166.9 53.8
Cl10 -347.2 -155.3 181.4
H11 40.3 -111.3 -180.8
H12 -106.6 179.4 -55.7
H13 19.8 125.5 -167.3
H14 46.9 107.8 137.1
H15 104.8 243.5 43.5
H16 374.3 21.5 87.5
H17 -146.9 -233.4 86.6
H18 -273.4 -205.6 -35.8

**C/N=C(\Cc1ccc(C#N)cc1)OC**

Positions:
C1 127.3 101.5 -203.3
N2 191.5 -12.8 -141.7
C3 184.8 -26.8 -16.1
C4 116.8 61.9 85.0
C5 -33.5 49.8 79.0
C6 -114.2 163.3 80.8
C7 -252.6 152.4 77.1
C8 -311.6 26.3 70.8
C9 -454.4 14.0 66.7
N10 -569.8 4.0 63.3
C11 -231.8 -88.3 68.4
C12 -93.8 -76.0 72.5
O13 239.8 -134.4 44.6
C14 304.8 -227.1 -42.3
H15 120.4 189.4 -138.7
H16 26.2 74.7 -234.4
H17 183.1 129.1 -292.5
H18 145.7 165.5 68.3
H19 152.3 33.2 184.0
H20 -68.5 261.2 84.8
H21 -314.8 240.7 78.6
H22 -278.3 -185.7 63.4
H23 -31.9 -164.8 70.4
H24 385.8 -178.4 -95.9
H25 342.7 -305.5 22.4
H26 234.3 -267.2 -114.8

**O=C(/C=C(\O)C(F)(F)F)CCF**

Positions:
O1 -81.9 -61.7 -125.9
C2 -21.6 20.7 -56.3
C3 32.1 -15.1 74.0
C4 15.6 -141.0 120.2
O5 -46.7 -238.4 56.8
C6 68.4 -185.8 254.7
F7 130.8 -86.7 317.9
F8 154.6 -286.1 240.1
F9 -31.0 -228.1 332.4
C10 -1.9 161.6 -104.5
C11 -61.5 184.6 -241.4
F12 -39.0 316.6 -277.2
H13 84.5 57.7 133.5
H14 -76.9 -199.4 -28.9
H15 -46.5 229.9 -31.9
H16 105.1 183.5 -105.5
H17 -168.9 167.2 -241.5
H18 -15.3 120.7 -316.2

**C#C[C@H]1C(=O)N[C@@H]1OC**

Positions:
C1 -279.6 93.5 65.0
C2 -187.9 33.0 15.5
C3 -75.9 -36.3 -44.4
C4 -53.5 -13.4 -196.5
O5 -118.1 -29.5 -295.9
N6 71.8 36.5 -172.7
C7 66.0 27.7 -29.2
O8 165.7 -55.3 21.1
C9 160.1 -62.5 162.5
H10 -361.3 145.8 108.1
H11 -73.9 -142.1 -19.0
H12 142.0 73.8 -234.4
H13 65.9 124.0 22.7
H14 242.0 -126.3 194.1
H15 65.4 -105.6 196.0
H16 171.6 36.6 207.2

**COCCC(=O)/C=C(\O)c1ccc([N+](=O)[O-])cc1**

Positions:
C1 468.4 -158.6 67.7
O2 369.9 -86.9 -3.1
C3 411.8 44.9 -30.9
C4 295.8 116.5 -96.7
C5 180.5 128.9 0.0
O6 199.2 187.2 107.9
C7 52.4 73.1 -35.4
C8 -52.9 82.5 51.0
O9 -42.5 144.2 167.8
C10 -187.4 28.1 23.5
C11 -207.3 -70.4 -73.5
C12 -334.4 -119.6 -98.6
C13 -440.7 -68.6 -25.5
N14 -575.6 -120.4 -51.9
O15 -668.3 -71.1 10.8
O16 -586.9 -209.5 -134.7
C17 -424.1 28.4 71.8
C18 -296.2 76.2 96.6
H19 561.0 -165.5 10.0
H20 490.1 -111.1 163.8
H21 429.6 -258.5 85.1
H22 439.1 96.6 61.8
H23 499.1 43.9 -97.1
H24 265.7 63.2 -186.8
H25 326.9 217.3 -124.4
H26 40.5 24.4 -130.6
H27 51.9 175.9 173.0
H28 -123.4 -110.9 -128.0
H29 -352.0 -196.4 -172.3
H30 -509.7 64.8 126.3
H31 -279.8 151.4 172.2

**C[S@](=O)[C@H](C=O)/C=C/Cl**

Positions:
C1 -119.7 4.4 155.8
S2 -120.0 102.8 5.6
O3 -252.1 83.4 -58.1
C4 2.2 1.2 -91.3
C5 -59.6 -134.6 -114.1
O6 -23.2 -233.8 -55.7
C7 132.7 -2.3 -20.0
C8 218.2 99.6 -25.3
Cl9 367.4 99.7 60.5
H10 -148.1 -98.3 133.6
H11 -21.6 9.1 202.5
H12 -194.0 50.8 220.2
H13 6.4 55.8 -185.6
H14 -144.2 -136.9 -184.1
H15 154.3 -90.0 39.4
H16 201.3 189.1 -83.3